Computed interaction energies of C#CCCP and C#C, C···C (isolated molecules, molecules kept rigid in the shapes that they have in contact, zero with the same shapes far apart, ±0.4 kJ/mol):

distance (Å)	interaction energy (kJ/mol)
3.01	-6.3
3.21	-12.1
3.41	-13.4
3.61	-12.7
3.81	-11.1
4.11	-8.5
4.41	-6.3
4.91	-3.8
5.41	-2.2
6.41	-0.9
7.41	-0.4
9.41	-0.1